**Bonds broken and formed (calculated, gas phase, 298.15 K, bond dissociation enthalpies in kcal/mol, from a machine-learned potential, ±0.4 kcal/mol)**

N#CCOO + water (O) → N#CCO + hydrogen peroxide (OO)
Broken: C-O in N#CCOO 58.8, O-H in water (O) 118.6
Formed: C-O in N#CCO 83.3, O-H in hydrogen peroxide (OO) 86.9
ΔH = 177.4 - 170.2 = 7.2 kcal/mol